# Calculated heats of reaction (isolated molecules, 298.15 K, ±0.03 eV)

| reaction | type | heat of reaction (eV) | ΔG (eV) |
| --- | --- | --- | --- |
| COC(CCN)=NCC=O + ClCl (chlorine) -> COC(=NCC=O)C(Cl)CN + Cl (hydrogen chloride) | chlorination of a saturated carbon | -1.170 | -1.159 |
| COC(CCN)=NCC=O + CO (methanol) -> COC(CCN)=NCC(O)OC | addition of methanol to the carbonyl group | -0.547 | 0.038 |
| CN(C)C1COC(Br)C1 + N (ammonia) -> CN(C)C1COC(N)C1 + Br (hydrogen bromide) | exchange of bromine for amino | 0.079 | 0.094 |
| CN(C)C1COC(Br)C1 + Cl (hydrogen chloride) -> CN(C)C1COC(Cl)C1 + Br (hydrogen bromide) | exchange of bromine for chlorine | 0.073 | 0.070 |
| COP(C)(=O)OCC(C)C + ClCl (chlorine) -> COP(C)(=O)OC(Cl)C(C)C + Cl (hydrogen chloride) | chlorination of a saturated carbon | -1.414 | -1.376 |
| COP(C)(=O)OCC(C)C + O (water) -> CC(C)COP(C)(=O)O + CO (methanol) | hydrolysis of the phosphate | 0.117 | 0.064 |
| NC(=O)C1CC(=O)N(O)C1 + O (water) -> N (ammonia) + O=C(O)C1CC(=O)N(O)C1 | hydrolysis of the C(=O)-N bond | 0.069 | 0.083 |
| NC(=O)C1CC(=O)N(O)C1 + ClCl (chlorine) -> NC(=O)C1(Cl)CC(=O)N(O)C1 + Cl (hydrogen chloride) | chlorination of a saturated carbon | -1.250 | -1.199 |
| COc1ccc(NC(=S)NC2CCC2)cc1 + ClCl (chlorine) -> COc1ccc(NC(=S)NC2(Cl)CCC2)cc1 + Cl (hydrogen chloride) | chlorination of a saturated carbon | -1.317 | -1.252 |
| COc1ccc(NC(=S)NC2CCC2)cc1 + O[N+](=O)[O-] (nitric acid) -> COc1ccc(NC(=S)NC2CCC2)c([N+](=O)[O-])c1 + O (water) | nitration of the aromatic ring with nitric acid | -1.202 | -1.098 |
| C=CC(OC#N)c1ccc(N)cc1 + Br (hydrogen bromide) -> CC(Br)C(OC#N)c1ccc(N)cc1 | addition of hydrogen bromide to the C=C bond | -0.821 | -0.350 |
| C=CC(OC#N)c1ccc(N)cc1 + O[N+](=O)[O-] (nitric acid) -> C=CC(OC#N)c1ccc(N)cc1[N+](=O)[O-] + O (water) | nitration of the aromatic ring with nitric acid | -1.162 | -1.082 |
| FC(F)(F)OC1CCCCC2CCOCCCC21 + ClCl (chlorine) -> FC(F)(F)OC1CCC(Cl)CC2CCOCCCC21 + Cl (hydrogen chloride) | chlorination of a saturated carbon | -1.404 | -1.373 |
| FC(F)(F)OC1CCCCC2CCOCCCC21 + ClCl (chlorine) -> FC(F)(F)OC1CCCCC2CCOCCCC21Cl + Cl (hydrogen chloride) | chlorination of a saturated carbon | -1.151 | -1.104 |
| CC(CCC(F)(F)F)C1CC1 + C (methane) -> CC (ethane) + FC(F)(F)CCCC1CC1 | exchange of groups with methane | 0.195 | 0.135 |
| CC(CCC(F)(F)F)C1CC1 + [H][H] (hydrogen) -> CCCC(C)CCC(F)(F)F | opening of the three-membered ring with hydrogen | -1.510 | -1.191 |
| O=C(O)CS(=O)(=O)NCC(F)(F)F -> CS(=O)(=O)NCC(F)(F)F + O=C=O (carbon dioxide) | loss of carbon dioxide | -0.440 | -0.944 |
| O=C(O)CS(=O)(=O)NCC(F)(F)F + ClCl (chlorine) -> O=C(O)C(Cl)S(=O)(=O)NCC(F)(F)F + Cl (hydrogen chloride) | chlorination of a saturated carbon | -0.889 | -0.878 |
| CC(C)(C)C1CCC(C#N)C1 + ClCl (chlorine) -> CC(C)(C)C1CC(C#N)CC1Cl + Cl (hydrogen chloride) | chlorination of a saturated carbon | -1.357 | -1.328 |
| CC(C)(C)C1CCC(C#N)C1 + C (methane) -> CC (ethane) + CC(C)C1CCC(C#N)C1 | exchange of groups with methane | 0.171 | 0.104 |
| COC1CCN(C#N)CC1 + ClCl (chlorine) -> COC1CCN(C#N)CC1Cl + Cl (hydrogen chloride) | chlorination of a saturated carbon | -1.242 | -1.223 |
| COC1CCN(C#N)CC1 + ClCl (chlorine) -> COC1CCN(C#N)C(Cl)C1 + Cl (hydrogen chloride) | chlorination of a saturated carbon | -1.370 | -1.345 |